Isomers (calculated, gas phase, 298.15 K)

C16H22N4O (±0.3 kcal/mol):

| isomer | relative enthalpy (kcal/mol) |
| --- | --- |
| C[C@@H](c1nncc2ccncc12)N1CCCC[C@H](CO)C1 | 2.2 |
| C[C@@H](c1nncc2ccncc12)N1CCCC[C@@H](CO)C1 | 0.0 |

C13H18FN (±0.7 kcal/mol):

| isomer | relative enthalpy (kcal/mol) |
| --- | --- |
| CC(C)CN(C)/C=C/c1ccc(F)cc1 | 25.4 |
| N#C[C@@H]1CC[C@@H](/C(F)=C/C2CCCC2)C1 | 24.0 |
| C/N=C(\Cc1ccc(F)cc1)C(C)(C)C | 19.7 |
| FC1(NCc2ccccc2)CCCCC1 | 0.0 |

C12H15FN2O3 (±0.3 kcal/mol):

| isomer | relative enthalpy (kcal/mol) |
| --- | --- |
| C#CC[C@@](C)(F)[C@@](C)(c1conn1)[C@H](C)C(=O)O | 1.7 |
| C#CC[C@@](C)(F)[C@](C)(c1conn1)[C@@H](C)C(=O)O | 0.3 |
| C#CC[C@@](C)(F)[C@@](C)(c1conn1)[C@@H](C)C(=O)O | 0.0 |
| C#CC[C@@](C)(F)[C@](C)(c1conn1)[C@H](C)C(=O)O | 0.0 |

C6H10O2S (±0.19 kcal/mol):

| isomer | relative enthalpy (kcal/mol) |
| --- | --- |
| C=C[C@@H]([C@@H]1CO1)[S@](C)=O | 1.3 |
| C=C[C@@H]([C@@H]1CO1)[S@@](C)=O | 0.8 |
| C=C[C@@H]([C@H]1CO1)[S@@](C)=O | 0.7 |
| C=C[C@@H]([C@H]1CO1)[S@](C)=O | 0.0 |

C7H7BN2O4 (±0.2 kcal/mol):

| isomer | relative enthalpy (kcal/mol) |
| --- | --- |
| O=COB(O)/C(=N\O)c1ccccn1 | 1.3 |
| O=COB(O)/C(=N/O)c1ccccn1 | 0.0 |

C16H18BrN3O3S (±0.3 kcal/mol):

| isomer | relative enthalpy (kcal/mol) |
| --- | --- |
| C[C@@H](c1cc[nH]c1)c1c([C@@H](C)CO)cc(Br)c(S(N)(=O)=O)c1C#N | 0.2 |
| C[C@@H](c1cc[nH]c1)c1c([C@H](C)CO)cc(Br)c(S(N)(=O)=O)c1C#N | 0.0 |